## Heats of reaction (computed, gas phase, 298.15 K, machine-learned potential, ±4 kJ/mol)

| reaction | heat of reaction (kJ/mol) |
| --- | --- |
| ethane (CC) + CC(=O)NCOc1cccc(NC=O)c1 ⇌ CC(=O)NCOc1cccc(NC(C)=O)c1 + methane (C) | -36 |
| CC(=O)Oc1cccc(OCNC(=O)CCl)c1 + hydrogen chloride (Cl) ⇌ CC(=O)NCOc1cccc(OC(C)=O)c1 + chlorine (ClCl) | 122 |
| CC(=O)NC(Cl)Oc1cccc(S(C)(=O)=O)c1 + hydrogen chloride (Cl) ⇌ CC(=O)NCOc1cccc(S(C)(=O)=O)c1 + chlorine (ClCl) | 119 |
| CC(=O)NCOc1cc(S)ccc1Cl + hydrogen chloride (Cl) ⇌ CC(=O)NCOc1cccc(S)c1 + chlorine (ClCl) | 115 |
| COC(=O)COc1cccc(NC(C)=O)c1 + water (O) ⇌ CC(=O)Nc1cccc(OCC(=O)O)c1 + methanol (CO) | 23 |
| isobutane (CC(C)C) + COc1cccc(NC(C)=O)c1 ⇌ CC(=O)Nc1cccc(OCC(C)C)c1 + methane (C) | -25 |
| ethane (CC) + O=CNc1cccc(OCC(F)(F)F)c1 ⇌ CC(=O)Nc1cccc(OCC(F)(F)F)c1 + methane (C) | -37 |
| CC(=O)Nc1ccc([N+](=O)[O-])c(OCC2CC2)c1 + water (O) ⇌ CC(=O)Nc1cccc(OCC2CC2)c1 + nitric acid (O[N+](=O)[O-]) | 108 |
| CC(=O)Nc1cc(OCC=O)cc([N+](=O)[O-])c1 + water (O) ⇌ CC(=O)Nc1cccc(OCC=O)c1 + nitric acid (O[N+](=O)[O-]) | 125 |
| acetic acid (CC(=O)O) + Nc1cccc(OCF)c1 ⇌ CC(=O)Nc1cccc(OCF)c1 + water (O) | -5 |
| ethane (CC) + CN(C)COc1cccc(NC=O)c1 ⇌ CC(=O)Nc1cccc(OCN(C)C)c1 + methane (C) | -36 |
| acetic acid (CC(=O)O) + Nc1cccc(OCS)c1 ⇌ CC(=O)Nc1cccc(OCS)c1 + water (O) | -10 |